# Computed reaction enthalpies from bond strengths (isolated molecules, 298.15 K, bond dissociation enthalpies in kcal/mol, from a machine-learned potential, ±0.4 kcal/mol)

CCC(C)(O)O + ammonia (N) → CC(N)(O)O + ethane (CC); broken C-C in CCC(C)(O)O 87.9, N-H in ammonia (N) 107.2; formed C-N in CC(N)(O)O 91.7, C-H in ethane (CC) 101.0; ΔH 195.1 - 192.7 = 2.4 kcal/mol